**Computed bond strengths (isolated molecules, 298.15 K, some bonds left out, from a machine-learned potential, ±1.9 kJ/mol)**

ON=Cc1ccns1:

bond: radicals formed | bond dissociation enthalpy (kJ/mol)
N-O: [OH] + [N]=Cc1ccns1 | 273.9
C-C: [CH]=NO + [c]1ccns1 | 489.1
O-H: [O]N=Cc1ccns1 + [H] | 353.8
C-H: ON=Cc1[c]cns1 + [H] | 488.2
C-H: ON=Cc1c[c]ns1 + [H] | 465.8

ON=Cc1ccoc1:

N-O: [OH] + [N]=Cc1ccoc1 | 264.7
C-C: [CH]=NO + [c]1ccoc1 | 500.4
O-H: [O]N=Cc1ccoc1 + [H] | 349.9
C-H: ON=[C]c1ccoc1 + [H] | 440.4
C-H: ON=Cc1[c]coc1 + [H] | 503.6
C-H: ON=Cc1c[c]oc1 + [H] | 503.1
C-H: ON=Cc1[c]occ1 + [H] | 503.0